Tautomeric equilibria, calculated (isolated molecules, 298.15 K, ±1.5 kJ/mol):

| tautomer A | tautomer B | ΔH (A to B) (kJ/mol) | ΔG (A to B) (kJ/mol) | B at equilibrium (%) |
| --- | --- | --- | --- | --- |
| ClCN=c1[nH]nn[nH]1 | ClCNc1nn[nH]n1 | -45 | -46 | >99 |
| ClCN=c1nn[nH][nH]1 | ClCNc1nn[nH]n1 | -125 | -127 | >99 |
| ClCNc1nnn[nH]1 | ClCNc1nn[nH]n1 | -13 | -13 | >99 |
| O=CC1=CCC(S)=N1 | O=Cc1ccc(S)[nH]1 | -71 | -71 | >99 |
| OC=C1C=CC(=S)N1 | O=Cc1ccc(S)[nH]1 | -40 | -42 | >99 |
| O=CC1C=CC(=S)N1 | O=Cc1ccc(S)[nH]1 | -54 | -54 | >99 |
| O=CC1C=CC(S)=N1 | O=Cc1ccc(S)[nH]1 | -81 | -81 | >99 |
| CC(CS(C)(=O)=O)=[N+]([O-])O | CC(CS(C)(=O)=O)[N+](=O)[O-] | -34 | -32 | >99 |